## Calculated enthalpies of isomers of C22H32NP (gas phase, 298.15 K, from a machine-learned potential, ±0.04 eV)

isomer: enthalpy above the lowest of these (eV)
- CP(C)[C@H]1CCCC[C@@]1(Cc1ccc2cccnc2c1)C(C)(C)C: 0.000
- CC[C@H]1CCC[C@H]2N[C@H](C#Cc3ccccc3P(C)C)CC[C@]12C: 1.184